Electron affinities of radicals (computed, gas phase, 298.15 K, machine-learned potential, ±0.5 kcal/mol)

radical	anion	electron affinity (kcal/mol)
[O]N=Cc1ccccc1	[O-]N=Cc1ccccc1	43.3
[O]N=Cc1ccco1	[O-]N=Cc1ccco1	43.9